A molecule relaxed and distorted, calculated positions (Å). Atoms in the order of the SMILES, hydrogens last

CC(=O)ONCC(C)C

11.338 eV higher:
C1: at (-0.702, -3.128, -1.657)
C2: at (-0.355, -1.822, -2.116)
O3: at (-0.741, -1.058, -2.956)
O4: at (0.622, -1.203, -0.968)
N5: at (0.894, 0.212, -1.183)
C6: at (-0.043, 0.908, -0.270)
C7: at (0.086, 0.819, 1.219)
C8: at (-1.131, 1.574, 1.677)
C9: at (1.512, 1.357, 1.529)
H10: at (-1.145, -3.710, -2.593)
H11: at (-1.393, -3.015, -0.694)
H12: at (0.155, -3.701, -1.438)
H13: at (0.737, 0.327, -1.962)
H14: at (0.036, 1.992, -0.636)
H15: at (-1.166, 0.485, -0.459)
H16: at (0.011, 0.092, 1.503)
H17: at (-1.833, 1.330, 1.540)
H18: at (-0.940, 2.810, 1.621)
H19: at (-0.972, 1.619, 2.849)
H20: at (2.301, 0.747, 1.122)
H21: at (1.833, 1.186, 2.492)
H22: at (1.517, 2.361, 1.305)

Relaxed:
C1: at (-0.653, -3.142, -1.690)
C2: at (-0.278, -1.716, -1.958)
O3: at (-0.566, -1.079, -2.939)
O4: at (0.457, -1.223, -0.938)
N5: at (0.855, 0.155, -1.118)
C6: at (-0.081, 0.969, -0.344)
C7: at (0.144, 0.847, 1.156)
C8: at (-0.930, 1.634, 1.895)
C9: at (1.538, 1.319, 1.544)
H10: at (-1.129, -3.557, -2.571)
H11: at (-1.339, -3.181, -0.846)
H12: at (0.232, -3.716, -1.427)
H13: at (0.662, 0.318, -2.105)
H14: at (0.106, 1.999, -0.660)
H15: at (-1.120, 0.724, -0.597)
H16: at (0.046, -0.209, 1.418)
H17: at (-1.930, 1.271, 1.654)
H18: at (-0.883, 2.691, 1.628)
H19: at (-0.793, 1.558, 2.972)
H20: at (2.302, 0.775, 0.994)
H21: at (1.709, 1.178, 2.610)
H22: at (1.653, 2.382, 1.323)